Distorted molecules: calculated positions (bohr) and forces (hartree/bohr, ±0.00018); atoms in the order of the SMILES, hydrogens last

# CC#C[C@H]1O[C@@H]1c1ccco1

Energy above the relaxed shape: 0.0146 hartree

Positions:
C1 6.117 1.983 6.002
C2 3.808 1.260 4.553
C3 2.042 0.667 3.306
C4 -0.102 -0.139 1.858
O5 -2.128 1.711 1.584
C6 -0.737 0.988 -0.612
C7 -2.150 -0.273 -2.589
C8 -4.499 -1.189 -2.613
C9 -4.766 -2.359 -5.148
C10 -2.497 -1.976 -6.253
O11 -0.927 -0.701 -4.839
H12 5.558 2.353 7.856
H13 6.982 3.711 5.233
H14 7.528 0.468 6.007
H15 -0.804 -2.026 2.105
H16 0.540 2.595 -1.319
H17 -5.856 -1.200 -1.122
H18 -6.368 -3.359 -5.837
H19 -1.871 -2.368 -8.256

Forces:
C1 -0.0051 -0.0047 -0.0361
C2 0.0539 0.0143 0.0262
C3 -0.0312 -0.0140 -0.0214
C4 -0.0094 0.0110 -0.0070
O5 0.0038 -0.0122 -0.0034
C6 0.0293 0.0494 -0.0030
C7 0.0096 0.0008 0.0026
C8 -0.0133 -0.0245 -0.0351
C9 0.0072 0.0121 0.0341
C10 -0.0216 -0.0235 -0.0672
O11 0.0225 0.0201 0.0323
H12 -0.0054 0.0061 0.0325
H13 -0.0042 -0.0077 0.0007
H14 -0.0053 0.0032 -0.0018
H15 -0.0001 -0.0062 0.0056
H16 -0.0161 -0.0281 0.0107
H17 -0.0022 0.0032 0.0045
H18 -0.0053 -0.0027 -0.0058
H19 -0.0070 0.0036 0.0317

# C#CCc1cc(-c2ccc(C)cc2)no1

Energy above the relaxed shape: 0.0140 hartree

Positions:
C1 6.574 -6.113 5.117
C2 4.873 -4.928 6.055
C3 2.813 -3.475 7.175
C4 1.372 -2.016 5.240
C5 1.574 -1.749 2.708
C6 -0.429 -0.056 2.082
C7 -1.124 0.931 -0.416
C8 0.202 0.519 -2.542
C9 -0.270 1.354 -4.882
C10 -2.415 2.850 -5.206
C11 -3.105 3.849 -7.771
C12 -3.901 3.367 -3.091
C13 -3.276 2.424 -0.725
N14 -1.704 0.612 4.101
O15 -0.566 -0.632 6.123
H16 8.078 -7.163 4.307
H17 3.566 -2.166 8.580
H18 1.522 -4.735 8.171
H19 2.939 -2.634 1.496
H20 2.052 -0.739 -2.321
H21 0.919 0.936 -6.493
H22 -1.470 4.683 -8.702
H23 -4.570 5.285 -7.635
H24 -3.810 2.338 -8.984
H25 -5.571 4.529 -3.300
H26 -4.442 2.843 0.898

Forces:
C1 -0.0009 0.0006 0.0005
C2 0.0005 -0.0003 -0.0001
C3 0.0002 0.0004 -0.0001
C4 -0.0002 0.0000 -0.0001
C5 0.0002 -0.0001 0.0005
C6 0.0035 -0.0019 -0.0028
C7 -0.0354 0.0178 0.0249
C8 0.1074 -0.0738 0.0142
C9 -0.0241 0.0232 -0.0329
C10 -0.0034 0.0038 -0.0073
C11 -0.0011 0.0004 0.0001
C12 -0.0001 0.0000 0.0004
C13 -0.0067 0.0034 0.0056
N14 -0.0006 0.0007 -0.0002
O15 0.0000 0.0001 -0.0010
H16 0.0003 -0.0003 -0.0002
H17 -0.0001 -0.0001 -0.0001
H18 -0.0001 -0.0002 -0.0001
H19 0.0000 0.0001 -0.0003
H20 -0.0398 0.0270 -0.0046
H21 0.0011 -0.0016 0.0038
H22 0.0000 -0.0001 0.0000
H23 -0.0002 0.0002 -0.0003
H24 0.0002 0.0002 0.0003
H25 0.0001 -0.0001 0.0000
H26 -0.0010 0.0006 -0.0003

# Cc1ccc(CC(=O)/C=C(/O)B(O)O)cc1

Energy above the relaxed shape: 0.0766 hartree

Positions:
C1 1.925 4.154 7.568
C2 2.225 3.053 4.857
C3 1.711 4.453 2.771
C4 1.970 3.557 0.571
C5 2.439 1.179 -0.027
C6 2.793 -0.049 -2.610
C7 0.749 -1.945 -3.097
O8 1.145 -4.069 -3.078
C9 -1.726 -0.692 -3.447
C10 -4.040 -1.922 -3.857
O11 -5.940 -0.302 -4.331
B12 -4.582 -4.755 -4.162
O13 -7.022 -5.241 -4.761
O14 -2.936 -6.606 -3.775
C15 3.236 -0.474 2.110
C16 2.944 0.499 4.499
H17 0.457 5.511 7.679
H18 3.686 5.041 8.041
H19 1.642 2.580 9.034
H20 0.993 6.477 3.083
H21 1.388 4.810 -1.176
H22 2.774 1.533 -3.932
H23 4.671 -1.056 -2.859
H24 -1.700 1.366 -3.433
H25 -7.465 -1.392 -4.618
H26 -7.435 -6.893 -4.877
H27 -1.199 -6.045 -3.503
H28 3.861 -2.390 1.860
H29 3.435 -0.727 5.943

Forces:
C1 0.0147 -0.0498 -0.0067
C2 -0.0057 -0.0245 0.0531
C3 -0.0279 0.1043 0.1329
C4 -0.0329 0.0284 -0.1916
C5 0.0664 -0.1191 0.0306
C6 0.0299 0.0174 -0.0007
C7 -0.0440 0.1521 -0.0002
O8 0.0325 -0.1490 0.0005
C9 -0.0294 -0.0274 -0.0045
C10 0.0562 0.0538 -0.0018
O11 -0.0415 -0.0237 -0.0031
B12 0.0015 -0.0140 0.0077
O13 0.0023 0.0643 0.0013
O14 0.0023 -0.0153 -0.0038
C15 -0.0324 0.0407 -0.0345
C16 0.0026 0.0258 -0.0223
H17 -0.0152 0.0107 0.0007
H18 0.0085 0.0077 0.0053
H19 0.0004 0.0233 -0.0237
H20 0.0146 -0.0320 -0.0068
H21 0.0140 -0.0199 0.0349
H22 -0.0040 -0.0050 -0.0086
H23 -0.0212 0.0140 0.0103
H24 -0.0034 -0.0053 -0.0002
H25 0.0228 0.0216 0.0038
H26 -0.0150 -0.0657 -0.0050
H27 -0.0017 0.0046 0.0021
H28 -0.0002 -0.0035 -0.0054
H29 0.0058 -0.0146 0.0357

# N#Cc1ccc(C[C@H](F)OC(F)(F)F)cc1

Energy above the relaxed shape: 0.3042 hartree

Positions:
N1 -5.834 -7.411 -3.310
C2 -4.661 -5.964 -2.320
C3 -3.450 -4.302 -0.877
C4 -3.914 -1.035 -1.218
C5 -2.446 0.422 -0.297
C6 -0.775 -0.227 1.674
C7 0.932 1.453 2.819
C8 2.996 2.374 1.663
F9 4.743 4.350 3.080
O10 2.239 3.976 -0.518
C11 3.369 3.949 -2.780
F12 6.018 4.506 -2.243
F13 3.987 1.102 -3.684
F14 2.834 5.489 -4.539
C15 -0.210 -2.781 2.055
C16 -1.819 -4.528 1.035
H17 -5.413 -0.488 -2.629
H18 -3.083 2.618 -0.772
H19 -0.138 3.377 3.049
H20 1.302 0.615 5.054
H21 4.537 0.902 0.986
H22 1.242 -3.384 3.504
H23 -1.174 -6.306 0.846

Forces:
N1 -0.0600 -0.0762 -0.0595
C2 0.0209 0.0234 0.0245
C3 0.0007 0.1934 0.0319
C4 -0.1661 -0.2325 -0.1416
C5 0.0886 0.2105 0.0911
C6 0.0306 -0.0708 -0.0321
C7 -0.0843 0.0593 0.1655
C8 0.1981 0.0462 -0.0933
F9 -0.0582 -0.0562 -0.0217
O10 -0.0340 -0.0077 -0.0223
C11 0.1516 -0.0714 0.0551
F12 -0.0427 -0.0049 -0.0124
F13 -0.0423 0.0753 0.0134
F14 -0.0373 -0.0122 0.0010
C15 -0.0064 0.0447 0.0409
C16 0.0087 -0.0315 -0.0385
H17 0.0186 -0.0100 0.0187
H18 0.0318 -0.0526 0.0192
H19 0.0071 -0.0295 0.0121
H20 0.0005 0.0317 -0.0667
H21 -0.0327 0.0340 0.0114
H22 -0.0194 0.0092 -0.0224
H23 0.0260 -0.0721 0.0259